Relaxed molecules, calculated positions (Å). Atoms in the order of the SMILES, hydrogens last

{"atoms": ["C", "C", "C", "C", "C", "C", "C", "C", "C", "C", "C", "C", "H", "H", "H", "H", "H", "H", "H", "H", "H", "H", "H", "H", "H", "H"],
 "positions": [[1.31, 0.25, 3.51], [0.89, 0.23, 2.25], [1.25, 1.29, 1.26], [-0.01, -0.89, 1.74], [0.67, -1.66, 0.64], [0.2, -1.76, -0.6], [-1.09, -1.14, -1.06], [-0.85, -0.21, -2.17], [-0.64, 0.56, -3.07], [-0.39, 1.5, -4.16], [-1.82, -0.45, 0.07], [-1.34, -0.35, 1.3], [1.95, 1.04, 3.88], [1.03, -0.53, 4.21], [1.9, 2.04, 1.71], [0.36, 1.78, 0.87], [1.77, 0.86, 0.4], [-0.17, -1.57, 2.59], [1.62, -2.13, 0.9], [0.76, -2.32, -1.35], [-1.74, -1.94, -1.44], [0.06, 0.99, -5.01], [-1.31, 1.96, -4.5], [0.29, 2.29, -3.84], [-2.78, -0.01, -0.18], [-1.92, 0.17, 2.06]]}

Bonds of each atom but hydrogen, with their lengths:
C1: C2 1.33, H13 1.08, H14 1.08
C2: C1 1.33, C3 1.49, C4 1.52
C3: C2 1.49, H15 1.09, H16 1.09, H17 1.09
C4: C2 1.52, C5 1.51, C12 1.50, H18 1.10
C5: C4 1.51, C6 1.33, H19 1.09
C6: C5 1.33, C7 1.50, H20 1.09
C7: C6 1.50, C8 1.47, C11 1.51, H21 1.10
C8: C7 1.47, C9 1.20
C9: C8 1.20, C10 1.46
C10: C9 1.46, H22 1.09, H23 1.08, H24 1.09
C11: C7 1.51, C12 1.32, H25 1.09
C12: C4 1.50, C11 1.32, H26 1.09

Double bonds: C1=C2, C5=C6, C11=C12
Triple bond: C8#C9

C7 [C@H]: H21, C8, C11 anticlockwise seen from C6

SMILES: C=C(C)[C@@H]1C=C[C@H](C#CC)C=C1

{"atoms": ["C", "C", "C", "C", "S", "S", "C", "C", "F", "F", "H", "H", "H", "H", "H", "H", "H", "H", "H", "H", "H", "H"],
 "positions": [[-1.95, 1.42, 1.61], [-0.97, 0.51, 0.88], [0.06, -0.07, 1.84], [-1.75, -0.57, 0.14], [-0.76, -1.69, -0.89], [-0.11, -0.47, -2.38], [1.53, 0.09, -1.84], [2.61, -0.93, -2.1], [3.82, -0.36, -1.85], [2.49, -1.98, -1.26], [-2.5, 0.85, 2.36], [-2.67, 1.86, 0.93], [-1.43, 2.22, 2.13], [-0.45, 1.12, 0.13], [0.62, 0.72, 2.33], [0.76, -0.73, 1.33], [-0.45, -0.66, 2.61], [-2.52, -0.13, -0.49], [-2.24, -1.24, 0.85], [1.53, 0.35, -0.78], [1.75, 0.98, -2.43], [2.62, -1.31, -3.12]]}

Bonds of each atom but hydrogen, with their lengths:
C1: C2 1.52, H11 1.09, H12 1.08, H13 1.09
C2: C1 1.52, C3 1.52, C4 1.52, H14 1.10
C3: C2 1.52, H15 1.09, H16 1.09, H17 1.10
C4: C2 1.52, S5 1.82, H18 1.09, H19 1.09
S5: C4 1.82, S6 2.03
S6: S5 2.03, C7 1.82
C7: S6 1.82, C8 1.51, H20 1.09, H21 1.09
C8: C7 1.51, F9 1.36, F10 1.35, H22 1.09
F9: C8 1.36
F10: C8 1.35

SMILES: CC(C)CSSCC(F)F

{"atoms": ["C", "S", "O", "C", "C", "F", "C", "N", "O", "H", "H", "H", "H", "H", "H", "H", "H"],
 "positions": [[-1.06, 2.44, -0.2], [-1.4, 1.31, 1.15], [-0.35, 1.53, 2.17], [-0.96, -0.25, 0.32], [0.53, -0.45, 0.22], [1.05, 0.3, -0.83], [0.86, -1.92, 0.02], [1.71, -2.19, -0.99], [0.38, -2.76, 0.76], [-1.73, 2.21, -1.03], [-0.02, 2.36, -0.5], [-1.27, 3.43, 0.18], [-1.45, -0.29, -0.66], [-1.36, -1.04, 0.95], [1.0, -0.1, 1.14], [1.99, -3.14, -1.14], [2.09, -1.45, -1.55]]}

Bonds of each atom but hydrogen, with their lengths:
C1: S2 1.79, H10 1.09, H11 1.09, H12 1.08
S2: C1 1.79, O3 1.48, C4 1.82
O3: S2 1.48
C4: S2 1.82, C5 1.51, H13 1.10, H14 1.09
C5: C4 1.51, F6 1.39, C7 1.52, H15 1.09
F6: C5 1.39
C7: C5 1.52, N8 1.35, O9 1.22
N8: C7 1.35, H16 1.00, H17 1.00
O9: C7 1.22

Double bonds: S2=O3, C7=O9

C5 [C@H]: H15, F6, C7 anticlockwise seen from C4

SMILES: C[S@](=O)C[C@H](F)C(N)=O

{"atoms": ["N", "C", "C", "C", "C", "C", "C", "C", "C", "C", "C", "N", "C", "O", "C", "C", "H", "H", "H", "H", "H", "H", "H", "H", "H", "H"],
 "positions": [[-0.5, -4.66, 3.93], [-0.35, -3.75, 3.22], [-0.15, -2.63, 2.35], [0.31, -2.84, 1.05], [0.5, -1.76, 0.2], [0.24, -0.46, 0.64], [0.45, 0.73, -0.26], [0.97, 0.5, -1.68], [0.65, 1.8, -2.4], [-0.77, 2.13, -1.92], [-1.15, 3.53, -2.01], [-1.41, 4.65, -2.08], [-0.8, 1.59, -0.47], [-1.67, 1.81, 0.32], [-0.22, -0.26, 1.94], [-0.42, -1.34, 2.79], [0.52, -3.85, 0.71], [0.87, -1.93, -0.8], [1.15, 1.42, 0.24], [0.41, -0.32, -2.15], [2.02, 0.24, -1.7], [0.71, 1.72, -3.48], [1.33, 2.59, -2.08], [-1.49, 1.53, -2.47], [-0.43, 0.74, 2.29], [-0.77, -1.18, 3.8]]}

Bonds of each atom but hydrogen, with their lengths:
N1: C2 1.16
C2: N1 1.16, C3 1.43
C3: C2 1.43, C4 1.39, C16 1.39
C4: C3 1.39, C5 1.39, H17 1.09
C5: C4 1.39, C6 1.40, H18 1.08
C6: C5 1.40, C7 1.51, C15 1.39
C7: C6 1.51, C8 1.53, C13 1.53, H19 1.10
C8: C7 1.53, C9 1.52, H20 1.10, H21 1.08
C9: C8 1.52, C10 1.53, H22 1.08, H23 1.09
C10: C9 1.53, C11 1.45, C13 1.55, H24 1.09
C11: C10 1.45, N12 1.15
N12: C11 1.15
C13: C7 1.53, C10 1.55, O14 1.20
O14: C13 1.20
C15: C6 1.39, C16 1.39, H25 1.08
C16: C3 1.39, C15 1.39, H26 1.08

Double bond: C13=O14
Triple bonds: N1#C2, C11#N12
Aromatic bonds: C3:C4, C3:C16, C4:C5, C5:C6, C6:C15, C15:C16

C10 [C@H]: H24, C11, C13 anticlockwise seen from C9

SMILES: N#Cc1ccc([C@H]2CC[C@H](C#N)C2=O)cc1

{"atoms": ["C", "C", "C", "C", "C", "C", "C", "Si", "C", "C", "H", "H", "H", "H", "H", "H", "H", "H", "H", "H", "H", "H", "H", "H"],
 "positions": [[-0.58, 0.98, -2.73], [-1.36, 0.56, -1.49], [-2.21, 1.71, -0.96], [-0.44, 0.01, -0.42], [-0.56, -1.31, 0.02], [0.28, -1.81, 1.0], [1.27, -1.02, 1.59], [2.38, -1.68, 2.93], [1.39, 0.31, 1.14], [0.54, 0.81, 0.16], [0.02, 0.16, -3.12], [-1.26, 1.31, -3.52], [0.1, 1.81, -2.5], [-2.04, -0.25, -1.78], [-2.78, 1.41, -0.09], [-1.57, 2.55, -0.68], [-2.9, 2.06, -1.73], [-1.32, -1.94, -0.42], [0.17, -2.85, 1.31], [3.69, -1.0, 2.88], [2.56, -3.14, 2.74], [1.79, -1.47, 4.27], [2.15, 0.95, 1.56], [0.66, 1.84, -0.16]]}

Bonds of each atom but hydrogen, with their lengths:
C1: C2 1.52, H11 1.09, H12 1.09, H13 1.10
C2: C1 1.52, C3 1.53, C4 1.51, H14 1.10
C3: C2 1.53, H15 1.08, H16 1.09, H17 1.09
C4: C2 1.51, C5 1.40, C10 1.39
C5: C4 1.40, C6 1.38, H18 1.08
C6: C5 1.38, C7 1.40, H19 1.09
C7: C6 1.40, Si8 1.86, C9 1.41
Si8: C7 1.86, H20 1.48, H21 1.48, H22 1.48
C9: C7 1.41, C10 1.39, H23 1.08
C10: C4 1.39, C9 1.39, H24 1.09

Aromatic bonds: C4:C5, C4:C10, C5:C6, C6:C7, C7:C9, C9:C10

SMILES: CC(C)c1ccc([SiH3])cc1

{"atoms": ["C", "O", "C", "O", "C", "C", "C", "C", "C", "C", "C", "O", "H", "H", "H", "H", "H", "H", "H", "H", "H", "H", "H", "H"],
 "positions": [[-3.18, 2.58, 0.57], [-2.13, 2.23, -0.34], [-0.94, 2.0, 0.25], [-0.76, 2.08, 1.44], [0.08, 1.63, -0.76], [1.53, 1.72, -0.36], [0.91, 0.36, -0.53], [0.68, -0.5, 0.64], [0.69, -1.83, 0.65], [0.93, -2.71, -0.51], [1.53, -4.03, -0.33], [0.13, -3.91, -0.55], [-3.34, 1.77, 1.28], [-2.93, 3.48, 1.11], [-4.06, 2.73, -0.05], [-0.19, 1.83, -1.78], [2.23, 2.07, -1.1], [1.7, 2.04, 0.66], [1.15, -0.14, -1.46], [0.49, 0.02, 1.57], [0.51, -2.35, 1.58], [1.04, -2.24, -1.48], [1.82, -4.34, 0.67], [2.09, -4.48, -1.15]]}

Bonds of each atom but hydrogen, with their lengths:
C1: O2 1.43, H13 1.09, H14 1.08, H15 1.09
O2: C1 1.43, C3 1.35
C3: O2 1.35, O4 1.21, C5 1.48
O4: C3 1.21
C5: C3 1.48, C6 1.51, C7 1.53, H16 1.07
C6: C5 1.51, C7 1.50, H17 1.08, H18 1.08
C7: C5 1.53, C6 1.50, C8 1.47, H19 1.08
C8: C7 1.47, C9 1.33, H20 1.08
C9: C8 1.33, C10 1.48, H21 1.08
C10: C9 1.48, C11 1.46, O12 1.44, H22 1.08
C11: C10 1.46, O12 1.42, H23 1.09, H24 1.09
O12: C10 1.44, C11 1.42

Double bonds: C3=O4, C8=C9

C8=C9 Z: C7 and C10 on the same side

SMILES: COC(=O)[C@H]1C[C@H]1/C=C\[C@H]1CO1